## Calculated geometry (gas phase, Å, at the energy minimum)

32
C12H15NO4
C 1.3796 2.6206 1.5468
H -0.4826 -1.3436 -3.4103
H 0.1466 5.4159 2.6291
C 0.0062 4.4024 2.2687
C 0.8508 -2.0415 -0.5705
C -4.0774 -2.2937 -1.8785
C 2.0018 -1.4162 0.1625
C -0.4888 -1.8927 -2.4711
O 0.5742 -1.3658 -1.7077
H -0.7238 2.1441 1.4831
H -4.6972 -2.9661 -2.4596
H -0.4918 3.8081 3.0368
C 0.2838 1.7959 1.3180
H -0.3851 -0.1214 0.6568
O -2.0575 -0.9203 -0.9027
H 2.2361 -2.0501 1.0189
H -4.0925 -2.5667 -0.8270
C -1.8309 -1.6825 -1.8026
O 1.2999 3.9031 1.9956
C 2.6679 2.1417 1.3042
C 0.4821 0.4944 0.8556
H 3.8514 0.4926 0.6505
H 3.5080 2.7982 1.4793
H -4.4154 -1.2665 -1.9875
H -0.3532 -2.9546 -2.6622
H 0.5162 -3.4577 0.6150
H -0.6108 4.4185 1.3686
O -2.7537 -2.4409 -2.4050
N 0.1822 -3.0739 -0.2610
C 1.7583 0.0048 0.6154
C 2.8475 0.8504 0.8422
H 2.8681 -1.4365 -0.5014

Structure: COC(=O)COC(=N)Cc1ccc(OC)cc1

25
C9H11NO4
C 2.8161 -0.6789 1.6932
C -2.6806 -1.0171 -3.7786
H -2.0731 -1.8815 -3.5247
C 3.0211 -1.1612 3.0271
H 1.0978 2.1778 1.1618
H 1.8260 1.2298 -0.1215
C 2.1937 -0.4360 3.8158
H 3.2986 -1.0128 0.7914
H -2.2018 -0.4675 -4.5846
C -1.9880 1.2090 -0.9547
O -0.6120 0.1245 -2.6204
H -0.0350 -1.0674 1.0784
H 3.6937 -1.9352 3.3501
O -2.8416 -0.1763 -2.6300
C -0.1440 0.6572 0.3558
O 1.4887 0.4604 3.0750
C 1.8828 0.3026 1.7789
H -3.6817 -1.3205 -4.0607
O -0.7914 1.6240 -0.3339
C 1.2131 1.1643 0.7778
C -1.6972 0.3249 -2.1488
H -2.4842 2.1133 -1.2988
H 1.9987 -0.4279 4.8716
H -2.6341 0.6728 -0.2637
N -0.6656 -0.4784 0.5433

Structure: COC(=O)COC(=N)Cc1ccco1

27
C10H12N2O3
C -2.1084 -1.3977 -0.9799
C -1.1115 -2.0480 -0.2569
H 0.7927 5.0371 1.2060
H 2.3824 1.4034 2.5702
H 2.7101 0.9985 0.8675
H 0.8496 4.4865 -0.4772
C -2.6359 -2.0122 -2.1086
N -2.2418 -3.2070 -2.5578
O 2.0472 3.4226 0.8383
C 1.9344 1.2182 1.5969
H 2.2572 5.3312 0.2255
C -0.4952 -1.4144 0.9530
O -0.0146 2.5720 1.1358
C 0.5551 -0.3849 0.6195
H -1.2529 -0.9090 1.5534
C 1.1797 2.4562 1.1602
O 1.0559 0.1271 1.7673
C 1.4376 4.6504 0.4217
C -1.2837 -3.8224 -1.8620
H -2.4714 -0.4272 -0.6690
H 0.0762 -3.8439 -0.2008
C -0.6943 -3.2906 -0.7207
N 0.9670 0.0131 -0.5075
H -0.0349 -2.1671 1.5938
H 0.4885 -0.4772 -1.2557
H -0.9733 -4.7902 -2.2340
H -3.4155 -1.5244 -2.6790

Structure: COC(=O)COC(=N)Cc1ccncc1

19
C5H9NO4
H -1.5963 -2.2286 0.2520
O -3.5557 -1.0339 2.3043
C -0.0583 -0.2365 -0.0358
H 0.3153 0.5861 -1.9601
H 0.1589 1.7779 -0.6617
H -0.5546 -1.1830 2.1592
H -3.0835 -1.3014 -0.1164
C -2.1360 -1.2938 0.4077
N 0.5377 -1.0293 0.7525
O 1.9617 0.7582 -0.7171
O -1.3890 -0.2152 -0.1745
H 3.6917 1.6254 -1.2906
H 2.3056 2.7364 -1.2290
O -1.3691 -1.0674 2.6985
C 2.6317 1.7284 -1.4965
H 1.5402 -0.8813 0.6930
C 0.5780 0.7984 -0.9179
H 2.4510 1.5666 -2.5620
C -2.4293 -1.1068 1.8942

Structure: COCC(=N)OCC(=O)O

19
C5H9F2NO2
H -1.8806 1.2845 1.7988
C 1.1564 -0.3542 -0.6138
H 0.0573 -1.5107 1.3350
C 3.2101 -1.4226 -0.4019
O -0.9529 0.6320 -0.7053
H 3.1716 -1.8090 -1.4238
H 3.7474 -0.4706 -0.4032
C -0.2168 -0.2620 -0.0115
O 1.9111 -1.2696 0.1295
F -1.9364 2.9060 0.6452
C -2.3035 0.7826 -0.2889
H 1.6124 0.6421 -0.6059
F -3.7272 1.7936 1.2350
H -2.8211 1.2667 -1.1123
H 3.7344 -2.1304 0.2317
H 1.0627 -0.6676 -1.6596
N -0.6685 -0.8924 0.9843
H -2.7474 -0.1843 -0.0635
C -2.4091 1.6659 0.9303

Structure: COCC(=N)OCC(F)F

21
C6H11NO3
O -2.0348 1.2994 -1.7371
O 0.5265 -0.1034 0.2605
H -1.9284 -0.9046 -1.4913
H -0.0427 1.7642 -1.4279
C -0.9007 1.3147 -0.9150
N -1.1480 -1.1578 -0.8919
H 2.9778 -0.6553 1.0944
H 1.1811 -2.0114 -0.1770
C 0.9526 -1.3964 0.6944
C -2.3953 2.5999 -2.1477
C -0.5547 -0.0994 -0.5402
H 3.4806 -2.2968 2.9275
H 0.1538 -1.8781 1.2569
H -1.5968 3.0606 -2.7356
H -2.6126 3.2379 -1.2868
C 2.1576 -1.2000 1.5479
O 1.9170 -0.8549 2.9117
C 2.4544 -2.1458 2.6201
H 1.7761 -2.9709 2.7978
H -3.2859 2.5071 -2.7607
H -1.0777 1.8909 0.0000

Structure: COCC(=N)OC[C@@H]1CO1